## Bond strengths (calculated, isolated molecules, 298.15 K, from a machine-learned potential, ±0.5 kcal/mol)

### CNC(=O)COS(C)(=O)=O

bond,radicals formed,bond dissociation enthalpy (kcal/mol)
C-N,[CH3] (methyl radical) + CS(=O)(=O)OCC([NH])=O,97.4
C-N,C[NH] + CS(=O)(=O)OC[C]=O,99.6
C-C,CN[C]=O + [CH2]OS(C)(=O)=O,88.3
C-O,[CH2]C(=O)NC + CS([O])(=O)=O,84.4
O-S,CNC(=O)C[O] + C[S](=O)=O,80.0
C-S,CNC(=O)CO[S](=O)=O + [CH3] (methyl radical),79.9
C-H,[CH2]NC(=O)COS(C)(=O)=O + [H] (hydrogen atom),94.0
N-H,C[N]C(=O)COS(C)(=O)=O + [H] (hydrogen atom),108.7
C-H,CNC(=O)[CH]OS(C)(=O)=O + [H] (hydrogen atom),94.9
C-H,[CH2]S(=O)(=O)OCC(=O)NC + [H] (hydrogen atom),105.3

### CC(=O)NC1CC(=O)N(S(C)(=O)=O)C1

bond,radicals formed,bond dissociation enthalpy (kcal/mol)
C-C,[CH3] (methyl radical) + CS(=O)(=O)N1CC(N[C]=O)CC1=O,89.9
C-N,C[C]=O (acetyl radical) + CS(=O)(=O)N1CC([NH])CC1=O,96.9
C-N,CC([NH])=O + CS(=O)(=O)N1C[CH]CC1=O,94.4
N-S,CC(=O)NC1C[N]C(=O)C1 + C[S](=O)=O,77.4
C-S,CC(=O)NC1CC(=O)N([S](=O)=O)C1 + [CH3] (methyl radical),78.0
C-H,[CH2]C(=O)NC1CC(=O)N(S(C)(=O)=O)C1 + [H] (hydrogen atom),98.5
N-H,CC(=O)[N]C1CC(=O)N(S(C)(=O)=O)C1 + [H] (hydrogen atom),107.9
C-H,CC(=O)N[C]1CC(=O)N(S(C)(=O)=O)C1 + [H] (hydrogen atom),94.3
C-H,CC(=O)NC1[CH]C(=O)N(S(C)(=O)=O)C1 + [H] (hydrogen atom),96.5
C-H,[CH2]S(=O)(=O)N1CC(NC(C)=O)CC1=O + [H] (hydrogen atom),105.1
C-H,CC(=O)NC1[CH]N(S(C)(=O)=O)C(=O)C1 + [H] (hydrogen atom),94.1

### FC(F)(F)CC=Cc1cccc(S)c1

bond,radicals formed,bond dissociation enthalpy (kcal/mol)
C-F,[F] (fluorine atom) + F[C](F)CC=Cc1cccc(S)c1,127.8
C-C,F[C](F)F + [CH2]C=Cc1cccc(S)c1,81.8
C-C,[CH2]C(F)(F)F + [CH]=Cc1cccc(S)c1,103.7
C-C,[CH]=CCC(F)(F)F + Sc1c[c]ccc1,117.0
C-S,FC(F)(F)CC=Cc1c[c]ccc1 + [SH] (sulfanyl radical),87.7
C-H,FC(F)(F)[CH]C=Cc1cccc(S)c1 + [H] (hydrogen atom),85.0
C-H,FC(F)(F)C[C]=Cc1cccc(S)c1 + [H] (hydrogen atom),109.9
C-H,FC(F)(F)CC=[C]c1cccc(S)c1 + [H] (hydrogen atom),104.4
C-H,FC(F)(F)CC=Cc1[c]ccc(S)c1 + [H] (hydrogen atom),112.9
C-H,FC(F)(F)CC=Cc1c[c]cc(S)c1 + [H] (hydrogen atom),112.7
C-H,FC(F)(F)CC=Cc1cc[c]c(S)c1 + [H] (hydrogen atom),113.3
S-H,FC(F)(F)CC=Cc1cccc([S])c1 + [H] (hydrogen atom),80.6
C-H,FC(F)(F)CC=Cc1[c]c(S)ccc1 + [H] (hydrogen atom),112.3

### CC(C)(C)c1cnc(O)c2c(F)c(C=NO)nc(OC(F)(F)F)c12

bond,radicals formed,bond dissociation enthalpy (kcal/mol)
C-C,[CH3] (methyl radical) + C[C](C)c1cnc(O)c2c(F)c(C=NO)nc(OC(F)(F)F)c12,70.8
C-C,C[C](C)C (tert-butyl radical) + ON=Cc1nc(OC(F)(F)F)c2[c]cnc(O)c2c1F,91.0
C-O,CC(C)(C)c1cn[c]c2c(F)c(C=NO)nc(OC(F)(F)F)c12 + [OH] (hydroxyl radical),112.1
C-F,CC(C)(C)c1cnc(O)c2[c]c(C=NO)nc(OC(F)(F)F)c12 + [F] (fluorine atom),120.6
C-C,CC(C)(C)c1cnc(O)c2c(F)[c]nc(OC(F)(F)F)c12 + [CH]=NO,109.2
N-O,CC(C)(C)c1cnc(O)c2c(F)c(C=[N])nc(OC(F)(F)F)c12 + [OH] (hydroxyl radical),62.9
C-O,CC(C)(C)c1cnc(O)c2c(F)c(C=NO)n[c]c12 + [O]C(F)(F)F,97.3
C-O,CC(C)(C)c1cnc(O)c2c(F)c(C=NO)nc([O])c12 + F[C](F)F,75.2
C-F,CC(C)(C)c1cnc(O)c2c(F)c(C=NO)nc(O[C](F)F)c12 + [F] (fluorine atom),126.1
C-H,[CH2]C(C)(C)c1cnc(O)c2c(F)c(C=NO)nc(OC(F)(F)F)c12 + [H] (hydrogen atom),99.5
C-H,CC(C)(C)c1[c]nc(O)c2c(F)c(C=NO)nc(OC(F)(F)F)c12 + [H] (hydrogen atom),106.3
O-H,CC(C)(C)c1cnc([O])c2c(F)c(C=NO)nc(OC(F)(F)F)c12 + [H] (hydrogen atom),90.9
C-H,CC(C)(C)c1cnc(O)c2c(F)c([C]=NO)nc(OC(F)(F)F)c12 + [H] (hydrogen atom),104.2
O-H,CC(C)(C)c1cnc(O)c2c(F)c(C=N[O])nc(OC(F)(F)F)c12 + [H] (hydrogen atom),82.2

### CCN1CCC(F)C1

bond,radicals formed,bond dissociation enthalpy (kcal/mol)
C-C,[CH3] (methyl radical) + [CH2]N1CCC(F)C1,81.6
C-N,[CH2]C (ethyl radical) + FC1CC[N]C1,77.6
C-F,CCN1C[CH]CC1 + [F] (fluorine atom),112.7
C-H,[CH2]CN1CCC(F)C1 + [H] (hydrogen atom),101.6
C-H,C[CH]N1CCC(F)C1 + [H] (hydrogen atom),92.0
C-H,CCN1[CH]CC(F)C1 + [H] (hydrogen atom),92.4
C-H,CCN1C[CH]C(F)C1 + [H] (hydrogen atom),99.2
C-H,CCN1CC[C](F)C1 + [H] (hydrogen atom),99.2
C-H,CCN1[CH]C(F)CC1 + [H] (hydrogen atom),88.2

### COc1nccc(O)n1

bond,radicals formed,bond dissociation enthalpy (kcal/mol)
C-O,[CH3] (methyl radical) + [O]c1nccc(O)n1,79.8
C-O,C[O] (methoxy radical) + Oc1ccn[c]n1,108.3
C-O,COc1n[c]ccn1 + [OH] (hydroxyl radical),116.5
C-H,[CH2]Oc1nccc(O)n1 + [H] (hydrogen atom),99.1
C-H,COc1n[c]cc(O)n1 + [H] (hydrogen atom),108.2
C-H,COc1nc[c]c(O)n1 + [H] (hydrogen atom),117.5
O-H,COc1nccc([O])n1 + [H] (hydrogen atom),101.1

### CSc1c[nH]c(S)n1

bond,radicals formed,bond dissociation enthalpy (kcal/mol)
C-S,[CH3] (methyl radical) + [S]c1c[nH]c(S)n1,64.6
C-S,C[S] + Sc1n[c]c[nH]1,91.8
C-S,CSc1c[nH][c]n1 + [SH] (sulfanyl radical),91.2
C-H,[CH2]Sc1c[nH]c(S)n1 + [H] (hydrogen atom),95.0
C-H,CSc1[c][nH]c(S)n1 + [H] (hydrogen atom),115.5
N-H,CSC1=C[N]C(S)=N1 + [H] (hydrogen atom),79.3
S-H,CSc1c[nH]c([S])n1 + [H] (hydrogen atom),73.1

### C[Si](C)(C)C=CC1CCC(C(F)(F)F)C1

bond,radicals formed,bond dissociation enthalpy (kcal/mol)
C-Si,[CH3] (methyl radical) + C[Si](C)C=CC1CCC(C(F)(F)F)C1,91.3
C-Si,C[Si](C)C + [CH]=CC1CCC(C(F)(F)F)C1,102.4
C-C,[CH]=C[Si](C)(C)C + FC(F)(F)C1C[CH]CC1,95.6
C-C,C[Si](C)(C)C=CC1C[CH]CC1 + F[C](F)F,98.9
C-F,C[Si](C)(C)C=CC1CCC([C](F)F)C1 + [F] (fluorine atom),128.0
C-H,[CH2][Si](C)(C)C=CC1CCC(C(F)(F)F)C1 + [H] (hydrogen atom),101.4
C-H,C[Si](C)(C)[C]=CC1CCC(C(F)(F)F)C1 + [H] (hydrogen atom),102.6
C-H,C[Si](C)(C)C=[C]C1CCC(C(F)(F)F)C1 + [H] (hydrogen atom),105.7
C-H,C[Si](C)(C)C=C[C]1CCC(C(F)(F)F)C1 + [H] (hydrogen atom),82.2
C-H,C[Si](C)(C)C=CC1[CH]CC(C(F)(F)F)C1 + [H] (hydrogen atom),97.5
C-H,C[Si](C)(C)C=CC1C[CH]C(C(F)(F)F)C1 + [H] (hydrogen atom),97.8
C-H,C[Si](C)(C)C=CC1CC[C](C(F)(F)F)C1 + [H] (hydrogen atom),97.8
C-H,C[Si](C)(C)C=CC1[CH]C(C(F)(F)F)CC1 + [H] (hydrogen atom),98.1